Reaction energies (computed, isolated molecules, 298.15 K, ±0.8 kcal/mol):

reaction: reaction enthalpy (kcal/mol) | Gibbs energy of reaction (kcal/mol)
NN1CCN(c2ccccc2)CC1 + chlorine (ClCl) = NN1CCN(c2ccccc2)CC1Cl + hydrogen chloride (Cl): -42.0 | -40.9
NN1CCN(c2ccccc2)CC1 + nitric acid (O[N+](=O)[O-]) = NN1CCN(c2cccc([N+](=O)[O-])c2)CC1 + water (O): -38.4 | -36.6
NN1CCN(c2ccccc2)CC1 + chlorine (ClCl) = NN1CCN(c2ccccc2)C(Cl)C1 + hydrogen chloride (Cl): -40.4 | -39.4
NN1CCN(c2ccccc2)CC1 + chlorine (ClCl) = NN1CCN(c2ccccc2Cl)CC1 + hydrogen chloride (Cl): -35.5 | -34.4
CC(=O)NC1CCC(C(N)=O)C1=O + methylamine (CN) = CN=C1C(NC(C)=O)CCC1C(N)=O + water (O): -1.2 | 0.2
CC(=O)NC1CCC(C(N)=O)C1=O + hydrogen ([H][H]) = CC(=O)NC1CCC(C(N)=O)C1O: -16.9 | -7.6
CC(=O)NC1CCC(C(N)=O)C1=O + methanol (CO) = COC1(O)C(NC(C)=O)CCC1C(N)=O: -12.2 | 2.0
CC(=O)NC1CCC(C(N)=O)C1=O + hydroxylamine (NO) = CC(=O)NC1CCC(C(N)=O)C1=NO + water (O): -9.5 | -8.0
COc1ccc(C=COCN(C)C)cc1 + hydrogen bromide (Br) = COc1ccc(CC(Br)OCN(C)C)cc1: -17.2 | -6.2
COc1ccc(C=COCN(C)C)cc1 + hydrogen chloride (Cl) = COc1ccc(CC(Cl)OCN(C)C)cc1: -15.4 | -4.4
COc1ccc(C=COCN(C)C)cc1 + nitric acid (O[N+](=O)[O-]) = COc1ccc(C=COCN(C)C)cc1[N+](=O)[O-] + water (O): -23.7 | -22.9
COc1ccc(C=COCN(C)C)cc1 + 1,3-butadiene (C=CC=C) = COc1ccc(C2CC=CCC2OCN(C)C)cc1: -35.8 | -21.1
CC(=O)Oc1cccc(C=CCN)c1 + nitric acid (O[N+](=O)[O-]) = CC(=O)Oc1cc(C=CCN)ccc1[N+](=O)[O-] + water (O): -27.1 | -24.9
CC(=O)Oc1cccc(C=CCN)c1 + chlorine (ClCl) = NCC=Cc1cccc(OC(=O)CCl)c1 + hydrogen chloride (Cl): -22.7 | -21.4
CC(=O)Oc1cccc(C=CCN)c1 + chlorine (ClCl) = CC(=O)Oc1ccc(Cl)c(C=CCN)c1 + hydrogen chloride (Cl): -28.5 | -27.8
CC(=O)Oc1cccc(C=CCN)c1 + hydrogen bromide (Br) = CC(=O)Oc1cccc(CC(Br)CN)c1: -17.9 | -5.6